Computed isomers (gas phase, 298.15 K)

C11H14BrFO2 (±1 kJ/mol):

{"isomer": "CC/C=C/OC(=O)[C@]12C[C@@H](F)[C@H](Br)[C@H]1C2", "relative_enthalpy_kj_per_mol": 0}
{"isomer": "CC/C=C/OC(=O)[C@]12C[C@@H](F)[C@@H](Br)[C@H]1C2", "relative_enthalpy_kj_per_mol": 8}
{"isomer": "CC/C=C\\OC(=O)[C@]12C[C@H](F)[C@H](Br)[C@H]1C2", "relative_enthalpy_kj_per_mol": 11}

C9H11NS (±0.9 kJ/mol):

{"isomer": "CS/C=C\\Cc1ccncc1", "relative_enthalpy_kj_per_mol": 0}
{"isomer": "CS/C=C/Cc1ccncc1", "relative_enthalpy_kj_per_mol": 3}

C15H13N5O (±1.3 kJ/mol):

{"isomer": "O/N=C/c1ccnnc1CCc1cccc2nnccc12", "relative_enthalpy_kj_per_mol": 0}
{"isomer": "O/N=C\\c1ccnnc1CCc1cccc2nnccc12", "relative_enthalpy_kj_per_mol": 6}

C8H13N (±0.8 kJ/mol):

{"isomer": "C=C[C@H]1N[C@@H]1C1CCC1", "relative_enthalpy_kj_per_mol": 0}
{"isomer": "C=C[C@H]1N[C@H]1C1CCC1", "relative_enthalpy_kj_per_mol": 1}

C11H12N2OS (±3 kJ/mol):

{"isomer": "CSc1c[nH]c2cc(NC(C)=O)ccc12", "relative_enthalpy_kj_per_mol": 0}
{"isomer": "CCc1nc(Cc2cccc(O)c2)ns1", "relative_enthalpy_kj_per_mol": 33}
{"isomer": "C=C[C@H](S/C=C\\C(N)=O)c1ccncc1", "relative_enthalpy_kj_per_mol": 140}
{"isomer": "COc1cccc(CCc2csnn2)c1", "relative_enthalpy_kj_per_mol": 177}
{"isomer": "C/N=C(\\Cc1ccc(C#N)cc1)[S@](C)=O", "relative_enthalpy_kj_per_mol": 211}

C9H19BFN4O4PSi (±1.3 kJ/mol):

{"isomer": "CC(=O)N(C[P@](C)OB(O)[C@H](F)c1nnno1)[Si](C)(C)C", "relative_enthalpy_kj_per_mol": 0}
{"isomer": "CC(=O)N(C[P@](C)OB(O)[C@@H](F)c1nnno1)[Si](C)(C)C", "relative_enthalpy_kj_per_mol": 10}